Geometry and vibrations of CC(=O)OCCCCC[N+](=O)[O-], C7H13NO4 (computed, isolated molecules, Å, at the energy minimum)

25
CC(=O)OCCCCC[N+](=O)[O-]
H 1.694 0.150 0.253
H -1.028 1.674 2.330
O -1.369 -0.145 1.414
C 0.855 0.506 -0.352
H 2.538 0.545 -3.399
H -2.210 -2.608 1.364
H -3.124 -2.474 2.888
C -1.861 -0.822 2.469
H 2.030 1.954 -1.439
N 1.326 -1.047 -2.860
O 0.336 -0.795 -3.529
H 0.650 2.380 0.692
H -3.592 -1.529 1.453
C -0.481 0.934 1.747
H 3.016 -0.315 -1.908
C -2.759 -1.936 2.021
H 0.234 -0.365 -0.571
C 1.380 1.102 -1.650
O 1.657 -2.160 -2.482
C 2.188 0.111 -2.465
C 0.038 1.508 0.451
H -0.804 1.863 -0.147
O -1.596 -0.548 3.610
H 0.326 0.546 2.369
H 0.555 1.468 -2.261

Frequencies (harmonic, cm-1): 26, 28, 34, 38, 56, 97, 121, 149, 208, 215, 259, 293, 407, 427, 486, 500, 608, 629, 648, 697, 754, 830, 873, 901, 938, 948, 980, 1032, 1033, 1073, 1084, 1108, 1126, 1160, 1209, 1243, 1273, 1286, 1315, 1319, 1350, 1373, 1388, 1403, 1415, 1427, 1431, 1481, 1484, 1486, 1488, 1488, 1508, 1519, 1613, 1801, 3025, 3036, 3049, 3058, 3067, 3072, 3088, 3097, 3107, 3112, 3141, 3169, 3183
Zero-point energy: 130.5 kcal/mol
Entropy at 298.15 K (vibrations below 60 cm^-1 counted as 60): 496.3 J/(mol K)
Rotational constants (GHz): 1.527, 0.375, 0.326